## Computed reaction thermochemistry (isolated molecules, 298.15 K, ±2 to 5 kJ/mol)

reaction	type	reaction enthalpy (kJ/mol)
CC(C)C1COC(OS(=O)(=O)O)C1 + O → CC(C)C1COC(O)C1 + O=S(=O)(O)O	hydrolysis of the sulfonate or sulfate	27.2
CC(C)C1COC(OS(=O)(=O)O)C1 + ClCl → CC(C)C1COC(Cl)(OS(=O)(=O)O)C1 + Cl	chlorination of a saturated carbon	-113.6
CC(C)C1COC(OS(=O)(=O)O)C1 + C → CC + CCC1COC(OS(=O)(=O)O)C1	exchange of groups with methane	18.8
CC(C)C1COC(OS(=O)(=O)O)C1 + ClCl → CC(CCl)C1COC(OS(=O)(=O)O)C1 + Cl	chlorination of a saturated carbon	-114.8
O=C(OCF)c1cccc(Br)c1 + ClCl → O=C(OCF)c1ccc(Cl)c(Br)c1 + Cl	chlorination of the aromatic ring	-113.4
O=C(OCF)c1cccc(Br)c1 + O[N+](=O)[O-] → O=C(OCF)c1ccc([N+](=O)[O-])c(Br)c1 + O	nitration of the aromatic ring with nitric acid	-92.0
O=C(OCF)c1cccc(Br)c1 + ClCl → O=C(OCF)c1cc(Br)ccc1Cl + Cl	chlorination of the aromatic ring	-96.5
O=C(OCF)c1cccc(Br)c1 + ClCl → O=C(OC(F)Cl)c1cccc(Br)c1 + Cl	chlorination of a saturated carbon	-119.1
NC1CCC(Cl)CC1O → NC1CCC=CC1O + Cl	loss of hydrogen chloride	75.0
NC1CCC(Cl)CC1O → NC1CC=CCC1O + Cl	loss of hydrogen chloride	67.9
NC1CCC(Cl)CC1O + ClCl → NC1CCC(Cl)C(Cl)C1O + Cl	chlorination of a saturated carbon	-118.5
NC1CCC(Cl)CC1O → NC1=CCC(Cl)CC1 + O	loss of water	34.2
CCOC1(O)C(OC(=O)C2CCNCC2)CCCC1(Cl)[N+](=O)[O-] + ClCl → CC(Cl)OC1(O)C(OC(=O)C2CCNCC2)CCCC1(Cl)[N+](=O)[O-] + Cl	chlorination of a saturated carbon	-142.3
CCOC1(O)C(OC(=O)C2CCNCC2)CCCC1(Cl)[N+](=O)[O-] + O → CCOC1(O)C(O)CCCC1(Cl)[N+](=O)[O-] + O=C(O)C1CCNCC1	hydrolysis of the C(=O)-O bond	4.2
CCOC1(O)C(OC(=O)C2CCNCC2)CCCC1(Cl)[N+](=O)[O-] + ClCl → CCOC1(O)C(OC(=O)C2CCNCC2)CC(Cl)CC1(Cl)[N+](=O)[O-] + Cl	chlorination of a saturated carbon	-111.2
C=Cc1ccc2ccc(C(F)(F)F)nc2c1 + O[N+](=O)[O-] → C=Cc1ccc2ccc(C(F)(F)F)nc2c1[N+](=O)[O-] + O	nitration of the aromatic ring with nitric acid	-93.6
C=Cc1ccc2ccc(C(F)(F)F)nc2c1 + O → CC(O)c1ccc2ccc(C(F)(F)F)nc2c1	addition of water to the C=C bond	-41.6
C=Cc1ccc2ccc(C(F)(F)F)nc2c1 + BrBr → FC(F)(F)c1ccc2ccc(C(Br)CBr)cc2n1	addition of bromine to the C=C bond	-108.4
C=Cc1ccc2ccc(C(F)(F)F)nc2c1 + O → OCCc1ccc2ccc(C(F)(F)F)nc2c1	addition of water to the C=C bond	-29.6
COC(=O)CC#N + ClCl → COC(=O)C(Cl)C#N + Cl	chlorination of a saturated carbon	-81.8
COC(=O)CC#N + C → C#N + CCC(=O)OC	exchange of groups with methane	19.6
COC(=O)CC#N + O → COC(=O)CC(N)=O	addition of water to the C≡N bond	-91.9
COC(=O)CC#N + O → CO + N#CCC(=O)O	hydrolysis of the C(=O)-O bond	22.9